Bonds broken and formed, calculated (gas phase, 298.15 K, bond dissociation enthalpies in kcal/mol, from a machine-learned potential, ±0.6 kcal/mol)

C=COC(C=CB(O)O)CCO + methane (C) → methanol (CO) + C=COC(C=CB(O)O)CC; broken O-C in C=COC(C=CB(O)O)CCO 95.5, C-H in methane (C) 104.7; formed O-C in methanol (CO) 91.8, C-H in C=COC(C=CB(O)O)CC 101.5; ΔH 200.2 - 193.3 = 6.9 kcal/mol